# Computed reaction energies (isolated molecules, 298.15 K, machine-learned potential, ±0.03 eV)

reaction: type; heat of reaction (eV)
N#Cc1ccc(Cl)cc1 + O[N+](=O)[O-] ⇌ N#Cc1ccc(Cl)c([N+](=O)[O-])c1 + O: nitration of the aromatic ring with nitric acid; -0.897
CC(=O)OC1CCC(C#N)CC1S(C)(=O)=O + O ⇌ CC(=O)O + CS(=O)(=O)C1CC(C#N)CCC1O: hydrolysis of the C(=O)-O bond; 0.150
NC(=O)CCCO + C ⇌ CC(N)=O + CCCO: exchange of groups with methane; 0.215
COc1ccc(C=CC=NCl)cc1 + O ⇌ COc1ccc(CC(O)C=NCl)cc1: addition of water to the C=C bond; -0.149